Calculated positions (Å), a molecule relaxed and distorted. Atoms in the order of the SMILES, hydrogens last

CN(C)C(=C=O)CC(N)=O:

Relaxed:
atom x y z
C1 -1.060 0.393 -1.678
N2 -0.009 -0.180 -0.839
C3 1.118 -0.625 -1.648
C4 0.373 0.707 0.224
C5 1.452 1.463 0.100
O6 2.445 2.068 0.002
C7 -0.471 0.793 1.464
C8 -0.499 -0.464 2.329
N9 -0.448 -1.631 1.648
O10 -0.595 -0.394 3.539
H11 -1.422 -0.370 -2.365
H12 -1.889 0.719 -1.056
H13 -0.695 1.251 -2.255
H14 1.861 -1.094 -1.006
H15 1.595 0.199 -2.196
H16 0.763 -1.351 -2.377
H17 -0.130 1.602 2.107
H18 -1.507 1.021 1.197
H19 -0.491 -2.488 2.168
H20 -0.389 -1.621 0.641

0.248 eV higher:
atom x y z
C1 -1.082 0.359 -1.666
N2 0.005 -0.182 -0.831
C3 1.165 -0.652 -1.658
C4 0.353 0.708 0.223
C5 1.441 1.462 0.112
O6 2.435 2.087 0.018
C7 -0.467 0.793 1.467
C8 -0.512 -0.475 2.336
N9 -0.471 -1.634 1.631
O10 -0.577 -0.379 3.557
H11 -1.413 -0.401 -2.355
H12 -1.871 0.701 -1.062
H13 -0.699 1.285 -2.216
H14 1.852 -1.087 -1.000
H15 1.590 0.209 -2.200
H16 0.767 -1.334 -2.362
H17 -0.140 1.581 2.127
H18 -1.519 1.034 1.210
H19 -0.496 -2.457 2.182
H20 -0.395 -1.622 0.593